# Conformers, calculated (isolated molecules, atoms numbered as in the SMILES, hydrogens last, machine-learned potential, ±0.1 kcal/mol)

## CO[C@H](CO)[Si@@](CC#N)(CNC(C)=O)c1ccnnn1

conformer	shape	relative energy (kcal/mol)
1	C1-O2-C3-C4 -162°; O2-C3-C4-O5 -65°; C3-C4-O5-H27 67°; O2-C3-Si6-C7 21°; C3-Si6-C7-C8 154°; hydrogen bond N11-H···N9 2.27 Å	0.00
2	C1-O2-C3-C4 -93°; O2-C3-C4-O5 -65°; C3-C4-O5-H27 63°; O2-C3-Si6-C7 -92°; C3-Si6-C7-C8 39°	0.54
3	C1-O2-C3-C4 -70°; O2-C3-C4-O5 81°; C3-C4-O5-H27 179°; O2-C3-Si6-C7 -171°; C3-Si6-C7-C8 112°	1.46
4	C1-O2-C3-C4 -86°; O2-C3-C4-O5 176°; C3-C4-O5-H27 168°; O2-C3-Si6-C7 178°; C3-Si6-C7-C8 153°; hydrogen bond N11-H···N9 2.27 Å	2.00

## O=C(CCc1ccccc1)NCC1CC1

conformer	shape	relative energy (kcal/mol)
1	O1-C2-C3-C4 -71°; C2-C3-C4-C5 -59°; C3-C4-C5-C6 -83°; O1-C2-N11-C12 12°; C2-N11-C12-C13 179°	0.00
2	O1-C2-C3-C4 59°; C2-C3-C4-C5 61°; C3-C4-C5-C6 78°; O1-C2-N11-C12 -10°; C2-N11-C12-C13 -84°	0.04
3	O1-C2-C3-C4 74°; C2-C3-C4-C5 64°; C3-C4-C5-C6 78°; O1-C2-N11-C12 -5°; C2-N11-C12-C13 -87°	0.22
4	O1-C2-C3-C4 -55°; C2-C3-C4-C5 -65°; C3-C4-C5-C6 -89°; O1-C2-N11-C12 -2°; C2-N11-C12-C13 -111°	1.23

## O[C@H]1CC[C@]23CCC[C@H]2NCCC[C@H]3C[C@H]1COc1cnno1

conformer	shape	relative energy (kcal/mol)
1	H24-O1-C2-C3 55°; C15-C16-C17-O18 -65°; C16-C17-O18-C19 -75°; C17-O18-C19-C20 174°	0.00
2	H24-O1-C2-C3 52°; C15-C16-C17-O18 -65°; C16-C17-O18-C19 -79°; C17-O18-C19-C20 -4°	0.37
3	H24-O1-C2-C3 -161°; C15-C16-C17-O18 60°; C16-C17-O18-C19 -176°; C17-O18-C19-C20 1°	1.35
4	H24-O1-C2-C3 -162°; C15-C16-C17-O18 60°; C16-C17-O18-C19 -174°; C17-O18-C19-C20 179°	1.50
5	H24-O1-C2-C3 154°; C15-C16-C17-O18 175°; C16-C17-O18-C19 177°; C17-O18-C19-C20 0°	1.61

## O[C@H]1CC[C@]23CCC[C@H]2NCCC[C@H]3C[C@@H]1COc1cnno1

conformer	shape	relative energy (kcal/mol)
1	H24-O1-C2-C3 55°; C15-C16-C17-O18 -66°; C16-C17-O18-C19 -175°; C17-O18-C19-C20 1°	0.00
2	H24-O1-C2-C3 64°; C15-C16-C17-O18 -60°; C16-C17-O18-C19 -180°; C17-O18-C19-C20 1°	0.21
3	H24-O1-C2-C3 -61°; C15-C16-C17-O18 64°; C16-C17-O18-C19 -179°; C17-O18-C19-C20 -2°	0.80
4	H24-O1-C2-C3 -56°; C15-C16-C17-O18 -54°; C16-C17-O18-C19 -101°; C17-O18-C19-C20 6°	1.00
5	H24-O1-C2-C3 49°; C15-C16-C17-O18 47°; C16-C17-O18-C19 74°; C17-O18-C19-C20 -176°	1.02

## O[C@H]1CC[C@]23CCC[C@@H]2NCCC[C@H]3C[C@H]1COc1cnno1

conformer	shape	relative energy (kcal/mol)
1	H24-O1-C2-C3 56°; C15-C16-C17-O18 -67°; C16-C17-O18-C19 -81°; C17-O18-C19-C20 -1°	0.00
2	H24-O1-C2-C3 -45°; C15-C16-C17-O18 71°; C16-C17-O18-C19 -175°; C17-O18-C19-C20 0°	0.67
3	H24-O1-C2-C3 64°; C15-C16-C17-O18 -170°; C16-C17-O18-C19 -178°; C17-O18-C19-C20 1°	1.04
4	H24-O1-C2-C3 54°; C15-C16-C17-O18 -64°; C16-C17-O18-C19 178°; C17-O18-C19-C20 0°	1.55
5	H24-O1-C2-C3 60°; C15-C16-C17-O18 -166°; C16-C17-O18-C19 -108°; C17-O18-C19-C20 5°	1.74

## FC(F)(F)Oc1ccc2n[nH]nc2c1

conformer	shape	relative energy (kcal/mol)
1	F1-C2-O5-C6 -61°; C2-O5-C6-C7 179°	0.00
2	F1-C2-O5-C6 -61°; C2-O5-C6-C7 0°	1.18

18
FC(F)(F)Oc1ccc2n[nH]nc2c1 conformer 1, 0.00 kcal/mol
F 0.206 3.058 1.345
C -1.062 2.705 1.135
F -1.827 3.391 1.962
F -1.372 3.056 -0.113
O -1.283 1.398 1.376
C -0.604 0.426 0.650
C -0.965 -0.888 1.068
C -0.418 -1.997 0.488
C 0.520 -1.777 -0.545
N 1.214 -2.655 -1.297
N 1.912 -1.854 -2.077
N 1.770 -0.547 -1.941
C 0.866 -0.468 -0.946
C 0.300 0.679 -0.343
H -1.690 -0.972 1.864
H -0.688 -2.993 0.802
H 2.540 -2.231 -2.766
H 0.579 1.669 -0.663

18
FC(F)(F)Oc1ccc2n[nH]nc2c1 conformer 2, 1.18 kcal/mol
F -1.372 2.264 2.281
C -1.537 0.984 2.622
F -2.711 0.591 2.124
F -1.599 0.911 3.937
O -0.517 0.205 2.225
C -0.190 0.070 0.877
C -0.898 0.743 -0.161
C -0.535 0.580 -1.472
C 0.552 -0.273 -1.747
N 1.120 -0.618 -2.922
N 2.077 -1.434 -2.531
N 2.225 -1.680 -1.242
C 1.239 -0.933 -0.703
C 0.868 -0.763 0.645
H -1.726 1.388 0.080
H -1.065 1.086 -2.264
H 2.688 -1.864 -3.205
H 1.379 -1.257 1.457